## Calculated bond dissociation enthalpies (isolated molecules, 298.15 K, from a machine-learned potential, ±0.5 kcal/mol)

### C=CCN(C=O)CCO

{"bond": "C-N", "radicals_formed": "[CH2]C=C + O=C[N]CCO", "bond_dissociation_enthalpy_kcal_per_mol": 78.8}
{"bond": "C-C", "radicals_formed": "[CH2]N(C=O)CC=C + [CH2]O", "bond_dissociation_enthalpy_kcal_per_mol": 81.3}
{"bond": "C-H", "radicals_formed": "C=C[CH]N(C=O)CCO + [H]", "bond_dissociation_enthalpy_kcal_per_mol": 84.5}
{"bond": "C-H", "radicals_formed": "C=CCN(C=O)C[CH]O + [H]", "bond_dissociation_enthalpy_kcal_per_mol": 92.2}
{"bond": "C-H", "radicals_formed": "C=CCN([CH]CO)C=O + [H]", "bond_dissociation_enthalpy_kcal_per_mol": 93.7}
{"bond": "C-N", "radicals_formed": "C=CC[N]CCO + [CH]=O", "bond_dissociation_enthalpy_kcal_per_mol": 93.8}
{"bond": "C-C", "radicals_formed": "[CH]=C + [CH2]N(C=O)CCO", "bond_dissociation_enthalpy_kcal_per_mol": 93.8}
{"bond": "C-H", "radicals_formed": "C=CCN([C]=O)CCO + [H]", "bond_dissociation_enthalpy_kcal_per_mol": 95.2}
{"bond": "C-N", "radicals_formed": "C=CC[N]C=O + [CH2]CO", "bond_dissociation_enthalpy_kcal_per_mol": 95.8}
{"bond": "C-O", "radicals_formed": "[CH2]CN(C=O)CC=C + [OH]", "bond_dissociation_enthalpy_kcal_per_mol": 96.1}
{"bond": "O-H", "radicals_formed": "C=CCN(C=O)CC[O] + [H]", "bond_dissociation_enthalpy_kcal_per_mol": 105.5}
{"bond": "C-H", "radicals_formed": "C=[C]CN(C=O)CCO + [H]", "bond_dissociation_enthalpy_kcal_per_mol": 109.2}
{"bond": "C-H", "radicals_formed": "[CH]=CCN(C=O)CCO + [H]", "bond_dissociation_enthalpy_kcal_per_mol": 111.4}

### C=CCN(C=O)CF

{"bond": "C-N", "radicals_formed": "[CH2]C=C + O=C[N]CF", "bond_dissociation_enthalpy_kcal_per_mol": 82.2}
{"bond": "C-H", "radicals_formed": "C=C[CH]N(C=O)CF + [H]", "bond_dissociation_enthalpy_kcal_per_mol": 85.5}
{"bond": "C-H", "radicals_formed": "C=CCN([C]=O)CF + [H]", "bond_dissociation_enthalpy_kcal_per_mol": 94.7}
{"bond": "C-C", "radicals_formed": "[CH]=C + [CH2]N(C=O)CF", "bond_dissociation_enthalpy_kcal_per_mol": 95.6}
{"bond": "C-N", "radicals_formed": "C=CC[N]CF + [CH]=O", "bond_dissociation_enthalpy_kcal_per_mol": 95.9}
{"bond": "C-N", "radicals_formed": "C=CC[N]C=O + [CH2]F", "bond_dissociation_enthalpy_kcal_per_mol": 99.7}
{"bond": "C-H", "radicals_formed": "C=CCN([CH]F)C=O + [H]", "bond_dissociation_enthalpy_kcal_per_mol": 100.0}
{"bond": "C-F", "radicals_formed": "[CH2]N(C=O)CC=C + [F]", "bond_dissociation_enthalpy_kcal_per_mol": 109.4}
{"bond": "C-H", "radicals_formed": "C=[C]CN(C=O)CF + [H]", "bond_dissociation_enthalpy_kcal_per_mol": 109.6}
{"bond": "C-H", "radicals_formed": "[CH]=CCN(C=O)CF + [H]", "bond_dissociation_enthalpy_kcal_per_mol": 111.9}

### CC#CCN(C)C=O

{"bond": "C-N", "radicals_formed": "[CH2]C#CC + C[N]C=O", "bond_dissociation_enthalpy_kcal_per_mol": 80.2}
{"bond": "C-H", "radicals_formed": "CC#C[CH]N(C)C=O + [H]", "bond_dissociation_enthalpy_kcal_per_mol": 81.7}
{"bond": "C-H", "radicals_formed": "[CH2]C#CCN(C)C=O + [H]", "bond_dissociation_enthalpy_kcal_per_mol": 91.2}
{"bond": "C-N", "radicals_formed": "CC#CC[N]C=O + [CH3]", "bond_dissociation_enthalpy_kcal_per_mol": 93.7}
{"bond": "C-H", "radicals_formed": "[CH2]N(C=O)CC#CC + [H]", "bond_dissociation_enthalpy_kcal_per_mol": 94.3}
{"bond": "C-H", "radicals_formed": "CC#CCN(C)[C]=O + [H]", "bond_dissociation_enthalpy_kcal_per_mol": 94.3}
{"bond": "C-N", "radicals_formed": "CC#CC[N]C + [CH]=O", "bond_dissociation_enthalpy_kcal_per_mol": 94.5}
{"bond": "C-C", "radicals_formed": "[C]#CC + [CH2]N(C)C=O", "bond_dissociation_enthalpy_kcal_per_mol": 115.5}
{"bond": "C-C", "radicals_formed": "[CH3] + [C]#CCN(C)C=O", "bond_dissociation_enthalpy_kcal_per_mol": 125.8}

### CC#CCN(C=O)CS

{"bond": "C-S", "radicals_formed": "[CH2]N(C=O)CC#CC + [SH]", "bond_dissociation_enthalpy_kcal_per_mol": 69.6}
{"bond": "C-N", "radicals_formed": "[CH2]C#CC + O=C[N]CS", "bond_dissociation_enthalpy_kcal_per_mol": 80.6}
{"bond": "C-H", "radicals_formed": "CC#C[CH]N(C=O)CS + [H]", "bond_dissociation_enthalpy_kcal_per_mol": 82.9}
{"bond": "S-H", "radicals_formed": "CC#CCN(C=O)C[S] + [H]", "bond_dissociation_enthalpy_kcal_per_mol": 88.1}
{"bond": "C-N", "radicals_formed": "CC#CC[N]C=O + [CH2]S", "bond_dissociation_enthalpy_kcal_per_mol": 89.4}
{"bond": "C-H", "radicals_formed": "[CH2]C#CCN(C=O)CS + [H]", "bond_dissociation_enthalpy_kcal_per_mol": 91.5}
{"bond": "C-N", "radicals_formed": "CC#CC[N]CS + [CH]=O", "bond_dissociation_enthalpy_kcal_per_mol": 94.4}
{"bond": "C-H", "radicals_formed": "CC#CCN([C]=O)CS + [H]", "bond_dissociation_enthalpy_kcal_per_mol": 94.8}
{"bond": "C-H", "radicals_formed": "CC#CCN([CH]S)C=O + [H]", "bond_dissociation_enthalpy_kcal_per_mol": 95.0}
{"bond": "C-C", "radicals_formed": "[C]#CC + [CH2]N(C=O)CS", "bond_dissociation_enthalpy_kcal_per_mol": 116.9}
{"bond": "C-C", "radicals_formed": "[CH3] + [C]#CCN(C=O)CS", "bond_dissociation_enthalpy_kcal_per_mol": 126.6}